**Tautomeric equilibria, calculated (isolated molecules, 298.15 K, machine-learned potential, ±1.9 kJ/mol)**

| tautomer A | tautomer B | ΔH (A to B) (kJ/mol) | ΔG (A to B) (kJ/mol) | B at equilibrium (%) |
| --- | --- | --- | --- | --- |
| CSN1CC(C#N)C=C1O | CSN1CC(C#N)CC1=O | -95 | -95 | >99 |